## Enthalpies of homolysis (computed, isolated molecules, 298.15 K, ±0.5 kcal/mol)

### Cc1cnsc1

bond: radicals formed | enthalpy of homolysis (kcal/mol)
C-H: Cc1[c]snc1 + [H] (hydrogen atom) | 117.0
C-H: Cc1[c]nsc1 + [H] (hydrogen atom) | 110.4
C-C: [CH3] (methyl radical) + [c]1cnsc1 | 106.9
C-H: [CH2]c1cnsc1 + [H] (hydrogen atom) | 90.8

### Cc1cnsn1

C-H: Cc1[c]nsn1 + [H] (hydrogen atom) | 112.6
C-C: [CH3] (methyl radical) + [c]1cnsn1 | 106.0
C-H: [CH2]c1cnsn1 + [H] (hydrogen atom) | 91.5

### Cc1conc1CO

C-H: Cc1[c]onc1CO + [H] (hydrogen atom) | 118.8
C-C: [CH3] (methyl radical) + OCc1[c]con1 | 112.5
O-H: Cc1conc1C[O] + [H] (hydrogen atom) | 106.0
C-C: Cc1[c]noc1 + [CH2]O | 104.8
C-H: [CH2]c1conc1CO + [H] (hydrogen atom) | 92.7
C-O: [CH2]c1nocc1C + [OH] (hydroxyl radical) | 83.6
C-H: Cc1conc1[CH]O + [H] (hydrogen atom) | 82.7

### Cc1csc(F)c1N

C-F: Cc1cs[c]c1N + [F] (fluorine atom) | 124.2
C-H: Cc1[c]sc(F)c1N + [H] (hydrogen atom) | 117.9
C-C: [CH3] (methyl radical) + Nc1[c]csc1F | 107.1
C-N: Cc1[c]c(F)sc1 + [NH2] (amino radical) | 106.1
C-H: [CH2]c1csc(F)c1N + [H] (hydrogen atom) | 89.3
N-H: Cc1csc(F)c1[NH] + [H] (hydrogen atom) | 86.3

### Cc1csnc1N(C)C

C-H: Cc1[c]snc1N(C)C + [H] (hydrogen atom) | 116.0
C-C: [CH3] (methyl radical) + CN(C)c1[c]csn1 | 104.2
C-N: Cc1[c]nsc1 + C[N]C | 96.2
C-H: [CH2]N(C)c1nscc1C + [H] (hydrogen atom) | 92.2
C-H: [CH2]c1csnc1N(C)C + [H] (hydrogen atom) | 90.3
C-N: C[N]c1nscc1C + [CH3] (methyl radical) | 69.7

### Cc1csnc1P(C)C

C-H: Cc1[c]snc1P(C)C + [H] (hydrogen atom) | 115.9
C-C: [CH3] (methyl radical) + CP(C)c1[c]csn1 | 106.6
C-H: [CH2]P(C)c1nscc1C + [H] (hydrogen atom) | 97.5
C-H: [CH2]c1csnc1P(C)C + [H] (hydrogen atom) | 90.9
C-P: Cc1[c]nsc1 + C[P]C | 84.4
C-P: C[P]c1nscc1C + [CH3] (methyl radical) | 69.8

### Cc1csnn1

C-H: Cc1[c]snn1 + [H] (hydrogen atom) | 118.7
C-C: [CH3] (methyl radical) + [c]1csnn1 | 109.2
C-H: [CH2]c1csnn1 + [H] (hydrogen atom) | 92.0